Distorted molecules, calculated positions (Å) and forces (eV/Å, ±0.009). Atoms in the order of the SMILES, hydrogens last

C=C[C@@H](CO)N/C=C/COC

Energy above the relaxed shape: 0.314 eV

Positions:
C1 0.691 -2.435 0.449
C2 -0.503 -1.875 0.441
C3 -1.116 -1.141 -0.735
C4 -2.353 -1.827 -1.343
O5 -2.823 -1.165 -2.461
N6 -1.496 0.220 -0.460
C7 -0.541 1.183 -0.155
C8 0.760 1.172 -0.461
C9 1.650 2.331 -0.179
O10 2.753 1.974 0.686
C11 2.315 1.692 2.028
H12 1.035 -2.926 1.352
H13 1.374 -2.314 -0.405
H14 -1.180 -1.988 1.269
H15 -0.381 -1.061 -1.562
H16 -3.145 -1.897 -0.538
H17 -2.065 -2.810 -1.646
H18 -2.770 -0.233 -2.250
H19 -2.297 0.257 0.249
H20 -0.945 2.063 0.332
H21 1.201 0.260 -0.871
H22 2.175 2.647 -1.053
H23 1.060 3.148 0.252
H24 3.149 1.497 2.624
H25 1.729 2.538 2.450
H26 1.644 0.856 2.006

Forces:
C1 0.889 0.169 -0.098
C2 -1.222 0.291 -0.911
C3 0.791 -0.216 -1.016
C4 -0.050 0.042 1.721
O5 -0.189 0.248 -0.544
N6 -2.149 0.471 2.010
C7 0.184 0.383 0.018
C8 0.024 -0.719 -0.073
C9 0.506 -0.733 0.885
O10 -0.598 0.246 0.760
C11 -1.477 1.127 -1.581
H12 0.148 -0.110 -0.272
H13 -0.321 -0.222 0.523
H14 -0.049 -0.016 0.474
H15 -0.168 -0.269 0.384
H16 0.597 -0.061 -0.631
H17 0.005 -0.752 -0.081
H18 -0.024 0.359 -0.054
H19 1.523 -0.065 -1.396
H20 -0.131 0.013 -0.075
H21 0.022 0.463 0.009
H22 0.042 0.419 -0.697
H23 0.159 0.075 -0.036
H24 1.323 -0.273 0.753
H25 0.450 -0.190 -0.225
H26 -0.284 -0.680 0.152

Bond to hydrogen, length, relaxed length, force on H away from its neighbour:
C1–H12 1.084 1.079 -0.130
C1–H13 1.100 1.082 -0.630
C2–H14 1.075 1.086 0.397
C3–H15 1.109 1.091 -0.417
C4–H16 1.131 1.099 -0.863
C4–H17 1.068 1.088 0.716
O5–H18 0.957 0.963 0.336
N6–H19 1.070 1.010 -2.067
C7–H20 1.084 1.084 0.026
C8–H21 1.093 1.081 -0.381
C9–H22 1.067 1.089 0.715
C9–H23 1.096 1.098 -0.044
C11–H24 1.043 1.087 1.539
C11–H25 1.112 1.095 -0.467
C11–H26 1.072 1.091 0.705

C=CC(=N)CP(C)C

Energy above the relaxed shape: 0.220 eV

Positions:
C1 2.253 -0.779 1.613
C2 1.502 0.273 1.948
C3 0.588 0.991 1.043
N4 -0.156 1.957 1.443
C5 0.493 0.585 -0.398
P6 -0.525 -0.952 -0.644
C7 -2.174 -0.273 -0.215
C8 -0.563 -0.887 -2.511
H9 2.231 -1.204 0.619
H10 2.896 -1.253 2.339
H11 1.538 0.654 2.963
H12 -0.006 2.120 2.439
H13 1.485 0.385 -0.808
H14 0.041 1.407 -0.951
H15 -2.232 -0.100 0.859
H16 -2.372 0.667 -0.730
H17 -2.936 -1.003 -0.486
H18 -1.343 -1.626 -2.824
H19 -0.976 0.110 -2.819
H20 0.331 -1.088 -2.917

Forces:
C1 0.001 -0.018 -0.034
C2 -0.005 0.026 0.015
C3 0.013 0.002 -0.025
N4 -0.007 0.000 0.026
C5 0.028 -0.007 0.081
P6 0.333 -0.056 -0.303
C7 0.009 -0.007 -0.248
C8 -4.984 1.093 1.821
H9 -0.001 0.006 0.012
H10 0.010 -0.008 0.012
H11 -0.003 -0.002 0.000
H12 -0.004 0.002 -0.012
H13 -0.015 -0.003 0.005
H14 -0.008 0.009 -0.011
H15 0.059 -0.015 -0.019
H16 -0.023 0.016 -0.001
H17 -0.024 -0.004 0.006
H18 0.829 0.393 0.081
H19 0.625 -0.714 0.084
H20 3.166 -0.716 -1.492

Bond to hydrogen, length, relaxed length, force on H away from its neighbour:
C1–H9 1.081 1.081 -0.013
C1–H10 1.079 1.079 0.018
C2–H11 1.085 1.085 -0.001
N4–H12 1.020 1.020 -0.012
C5–H13 1.092 1.092 -0.015
C5–H14 1.089 1.089 0.016
C7–H15 1.089 1.089 -0.024
C7–H16 1.090 1.090 0.018
C7–H17 1.089 1.089 0.018
C8–H18 1.119 1.089 -0.860
C8–H19 1.122 1.090 -0.887
C8–H20 1.002 1.090 3.572